Calculated conformers (gas phase, atoms numbered as in the SMILES, hydrogens last, ±0.4 kJ/mol)

O=C([C@@H]1NC[C@@H]2CCO[C@@]21CCO)n1cnnn1:

conformer: shape | relative energy (kJ/mol)
1: O1-C2-C3-N4 25°; O9-C10-C11-C12 53°; C10-C11-C12-O13 -75°; C11-C12-O13-H32 47°; O1-C2-N14-C15 8°; hydrogen bond O13-H···O9 1.99 Å | 0.00
2: O1-C2-C3-N4 24°; O9-C10-C11-C12 60°; C10-C11-C12-O13 -70°; C11-C12-O13-H32 34°; O1-C2-N14-C15 4°; hydrogen bond O13-H···O9 1.98 Å | 0.40
3: O1-C2-C3-N4 16°; O9-C10-C11-C12 61°; C10-C11-C12-O13 178°; C11-C12-O13-H32 173°; O1-C2-N14-C15 6° | 3.16
4: O1-C2-C3-N4 -143°; O9-C10-C11-C12 48°; C10-C11-C12-O13 -75°; C11-C12-O13-H32 42°; O1-C2-N14-C15 -1°; hydrogen bond N4-H···N18 2.09 Å; hydrogen bond O13-H···O9 2.01 Å | 5.81
5: O1-C2-C3-N4 -137°; O9-C10-C11-C12 -56°; C10-C11-C12-O13 69°; C11-C12-O13-H32 -45°; O1-C2-N14-C15 -3°; hydrogen bond N4-H···N18 2.08 Å; hydrogen bond O13-H···O9 2.00 Å | 6.51

O=C([C@@H]1NC[C@@H]2CCO[C@]21CCO)n1cnnn1:

1: O1-C2-C3-N4 24°; O9-C10-C11-C12 31°; C10-C11-C12-O13 48°; C11-C12-O13-H32 -78°; O1-C2-N14-C15 7°; hydrogen bond N4-H···O1 2.24 Å; hydrogen bond O13-H···O9 2.18 Å | 0.00
2: O1-C2-C3-N4 22°; O9-C10-C11-C12 33°; C10-C11-C12-O13 65°; C11-C12-O13-H32 -149°; O1-C2-N14-C15 13°; hydrogen bond N4-H···O1 2.23 Å | 7.13
3: O1-C2-C3-N4 24°; O9-C10-C11-C12 40°; C10-C11-C12-O13 71°; C11-C12-O13-H32 68°; O1-C2-N14-C15 9° | 11.54
4: O1-C2-C3-N4 21°; O9-C10-C11-C12 36°; C10-C11-C12-O13 64°; C11-C12-O13-H32 77°; O1-C2-N14-C15 164° | 15.24
5: O1-C2-C3-N4 14°; O9-C10-C11-C12 35°; C10-C11-C12-O13 -86°; C11-C12-O13-H32 172°; O1-C2-N14-C15 171° | 18.93

O=C([C@@H]1NC[C@H]2CCO[C@@]21CCO)n1cnnn1:

1: O1-C2-C3-N4 11°; O9-C10-C11-C12 -47°; C10-C11-C12-O13 -66°; C11-C12-O13-H32 84°; O1-C2-N14-C15 7°; hydrogen bond O13-H···N18 2.06 Å | 0.00
2: O1-C2-C3-N4 20°; O9-C10-C11-C12 -53°; C10-C11-C12-O13 72°; C11-C12-O13-H32 -63°; O1-C2-N14-C15 4°; hydrogen bond O13-H···O9 2.08 Å | 6.56
3: O1-C2-C3-N4 14°; O9-C10-C11-C12 171°; C10-C11-C12-O13 63°; C11-C12-O13-H32 -67°; O1-C2-N14-C15 8°; hydrogen bond O13-H···N4 1.92 Å | 11.46
4: O1-C2-C3-N4 14°; O9-C10-C11-C12 -52°; C10-C11-C12-O13 -178°; C11-C12-O13-H32 180°; O1-C2-N14-C15 9° | 11.74
5: O1-C2-C3-N4 9°; O9-C10-C11-C12 -43°; C10-C11-C12-O13 -64°; C11-C12-O13-H32 -171°; O1-C2-N14-C15 180° | 13.81

O=C([C@@H]1NC[C@H]2CCO[C@]21CCO)n1cnnn1:

1: O1-C2-C3-N4 47°; O9-C10-C11-C12 37°; C10-C11-C12-O13 42°; C11-C12-O13-H32 -79°; O1-C2-N14-C15 4°; hydrogen bond O13-H···O9 2.22 Å | 0.00
2: O1-C2-C3-N4 86°; O9-C10-C11-C12 65°; C10-C11-C12-O13 71°; C11-C12-O13-H32 81°; O1-C2-N14-C15 -2° | 0.90
3: O1-C2-C3-N4 86°; O9-C10-C11-C12 -54°; C10-C11-C12-O13 73°; C11-C12-O13-H32 -42°; O1-C2-N14-C15 3°; hydrogen bond O13-H···O9 1.95 Å | 5.41
4: O1-C2-C3-N4 29°; O9-C10-C11-C12 -59°; C10-C11-C12-O13 -73°; C11-C12-O13-H32 -75°; O1-C2-N14-C15 6° | 8.95
5: O1-C2-C3-N4 62°; O9-C10-C11-C12 58°; C10-C11-C12-O13 179°; C11-C12-O13-H32 178°; O1-C2-N14-C15 -1° | 10.13

COC(=O)/C=N/C(=O)Cc1ccc(F)cc1:

1: C1-O2-C3-O4 -1°; O2-C3-C5-N6 -5°; C5-N6-C7-O8 77°; N6-C7-C9-C10 74°; C7-C9-C10-C11 79° | 0.00
2: C1-O2-C3-O4 -1°; O2-C3-C5-N6 -5°; C5-N6-C7-O8 77°; N6-C7-C9-C10 67°; C7-C9-C10-C11 -107° | 0.10
3: C1-O2-C3-O4 1°; O2-C3-C5-N6 176°; C5-N6-C7-O8 79°; N6-C7-C9-C10 71°; C7-C9-C10-C11 73° | 1.37
4: C1-O2-C3-O4 0°; O2-C3-C5-N6 -2°; C5-N6-C7-O8 56°; N6-C7-C9-C10 169°; C7-C9-C10-C11 -117° | 4.87

COC(=O)/C=N\C(=O)Cc1ccc(F)cc1:

1: C1-O2-C3-O4 2°; O2-C3-C5-N6 167°; C5-N6-C7-O8 -88°; N6-C7-C9-C10 -175°; C7-C9-C10-C11 68° | 0.00
2: C1-O2-C3-O4 -2°; O2-C3-C5-N6 -164°; C5-N6-C7-O8 87°; N6-C7-C9-C10 171°; C7-C9-C10-C11 89° | 0.60
3: C1-O2-C3-O4 -4°; O2-C3-C5-N6 -25°; C5-N6-C7-O8 -82°; N6-C7-C9-C10 -132°; C7-C9-C10-C11 121° | 1.17